# Calculated geometry and vibrations (isolated molecules, Å, at the energy minimum)

## CN(CB(O)O)C(=O)CF, C4H9BFNO3

19
CN(CB(O)O)C(=O)CF
C 0.759 0.070 1.624
H -1.484 -0.205 -1.785
H -2.483 -3.087 -0.400
N 0.486 0.036 0.197
H -0.276 2.802 0.642
C 0.546 2.493 -0.005
H 0.621 3.170 -0.850
H 0.915 -1.276 -1.361
O -1.963 -0.981 -1.448
O -0.130 1.033 -1.735
C 0.370 -1.298 -0.415
B -1.136 -1.735 -0.691
F 1.722 2.559 0.722
H 1.793 -0.208 1.826
C 0.283 1.110 -0.572
H 0.878 -1.998 0.245
H 0.579 1.057 2.031
H 0.099 -0.639 2.121
O -1.576 -2.903 -0.144

Frequencies (harmonic, cm-1): 52, 66, 91, 108, 141, 191, 246, 252, 276, 366, 389, 444, 487, 560, 591, 651, 698, 770, 805, 843, 874, 1014, 1034, 1045, 1084, 1144, 1149, 1158, 1225, 1272, 1299, 1329, 1395, 1416, 1456, 1463, 1474, 1492, 1505, 1512, 1557, 1688, 3045, 3048, 3065, 3111, 3120, 3156, 3185, 3597, 3848
Zero-point energy: 4.078 eV
Entropy at 298.15 K (vibrations below 60 cm^-1 counted as 60): 432.3 J/(mol K)
Rotational constants (GHz): 2.587, 0.774, 0.644

## C=CCNC(=O)CC(=O)N=[N+]=[N-], C6H8N4O2

20
C=CCNC(=O)CC(=O)N=[N+]=[N-]
N -0.242 -0.669 5.007
C -1.666 0.277 -1.862
O 1.407 -1.499 -1.350
H -2.519 2.149 -2.306
C -2.687 1.108 -2.063
H 2.129 -1.845 1.000
H -1.846 -0.763 -1.617
H -0.159 1.750 -2.201
C 1.199 -0.657 -0.495
N 1.000 -1.319 3.090
N 0.330 -0.929 4.079
H 2.741 -0.194 0.895
H -3.711 0.772 -1.998
H 0.246 1.022 0.115
C 1.837 -0.807 0.886
O 0.405 0.693 2.116
N 0.474 0.464 -0.694
C -0.230 0.694 -1.945
C 0.999 -0.360 2.050
H 0.293 0.115 -2.704

Frequencies (harmonic, cm-1): 11, 20, 52, 58, 109, 110, 156, 213, 282, 312, 358, 371, 458, 514, 532, 576, 616, 647, 679, 710, 812, 859, 929, 940, 945, 972, 1011, 1029, 1091, 1128, 1177, 1188, 1230, 1284, 1305, 1315, 1354, 1378, 1459, 1461, 1483, 1582, 1695, 1740, 1754, 2214, 3060, 3064, 3122, 3144, 3164, 3166, 3239, 3577
Zero-point energy: 4.070 eV
Entropy at 298.15 K (vibrations below 60 cm^-1 counted as 60): 469.2 J/(mol K)
Rotational constants (GHz): 1.533, 0.466, 0.387

## CC[C@@H](CC[C@@H]1CCC[C@](CN)(S(N)(=O)=O)S1)c1nnns1, C12H23N5O2S3

45
CC[C@@H](CC[C@@H]1CCC[C@](CN)(S(N)(=O)=O)S1)c1nnns1
O 0.778 5.547 0.592
H -0.862 -1.908 -1.660
H -2.108 -5.393 1.255
H 1.677 -0.423 -1.906
C -0.661 -3.520 -0.273
C -2.091 -3.457 0.266
H 0.674 -1.255 0.905
H 1.206 1.921 -2.544
C 1.932 1.702 -1.756
C -0.446 3.583 -0.996
C 0.237 0.300 -0.500
C 1.960 2.822 -0.722
C -2.688 -4.835 0.520
H -2.700 -2.923 -0.466
H -2.464 3.916 -0.805
H -0.632 -4.249 -1.086
S 0.906 4.293 1.269
N 2.160 -4.990 1.490
H -0.177 3.406 2.973
H -2.710 -5.420 -0.399
H -2.122 -2.863 1.182
H -1.534 5.157 -0.293
S 0.051 1.533 0.829
N 1.696 -4.623 2.621
H 0.803 -2.353 -1.313
C -0.090 -1.042 0.152
H 2.363 0.107 -0.371
C 1.618 0.347 -1.134
H 2.908 1.659 -2.240
H -1.208 4.102 1.825
H 2.706 2.593 0.039
N 1.409 -4.673 0.407
N -0.326 4.171 2.328
H -3.707 -4.755 0.893
C 0.318 -4.027 0.743
S 0.232 -3.818 2.429
C 0.616 3.040 -0.023
O 2.096 3.965 1.981
H -0.769 2.753 -1.624
H 0.042 4.316 -1.641
H -0.519 0.513 -1.262
C -0.172 -2.183 -0.857
N -1.613 4.149 -0.317
H -1.041 -0.946 0.682
H 2.252 3.763 -1.194

Frequencies (harmonic, cm-1): 9, 19, 28, 49, 55, 89, 97, 110, 113, 124, 153, 156, 166, 185, 220, 226, 246, 254, 260, 282, 291, 295, 316, 322, 332, 374, 382, 405, 430, 442, 478, 490, 505, 534, 549, 565, 579, 622, 633, 652, 698, 725, 729, 740, 774, 776, 812, 854, 861, 880, 887, 904, 921, 937, 961, 978, 986, 999, 1032, 1040, 1049, 1074, 1076, 1094, 1107, 1118, 1123, 1128, 1141, 1166, 1190, 1198, 1208, 1226, 1243, 1257, 1272, 1278, 1285, 1292, 1314, 1329, 1338, 1356, 1363, 1371, 1381, 1388, 1391, 1397, 1400, 1410, 1412, 1424, 1470, 1479, 1483, 1490, 1494, 1497, 1502, 1504, 1509, 1515, 1595, 1653, 3013, 3024, 3027, 3030, 3030, 3034, 3039, 3041, 3044, 3051, 3070, 3074, 3079, 3084, 3098, 3100, 3106, 3115, 3124, 3443, 3526, 3600, 3621
Zero-point energy: 10.098 eV
Entropy at 298.15 K (vibrations below 60 cm^-1 counted as 60): 670.9 J/(mol K)
Rotational constants (GHz): 0.454, 0.095, 0.093

## CS[C@@H]1C[C@@H](S)OC1=O, C5H8O2S2

17
CS[C@@H]1C[C@@H](S)OC1=O
H 1.546 1.769 0.279
C -0.316 0.736 -0.023
S -1.090 -0.106 -1.431
H 1.753 -1.137 -0.609
H -3.314 -0.838 -1.587
C 1.161 0.941 -0.318
C -2.752 -0.363 -0.786
H 3.770 -1.413 0.837
O -1.172 -0.427 1.944
O 0.918 -0.819 1.233
H 1.382 1.130 -1.366
C 1.770 -0.374 0.165
C -0.291 -0.205 1.166
H -2.738 -1.008 0.087
S 3.451 -0.119 0.731
H -3.214 0.589 -0.538
H -0.865 1.644 0.216

Frequencies (harmonic, cm-1): 57, 83, 122, 163, 167, 220, 241, 257, 308, 404, 500, 584, 662, 687, 735, 780, 822, 881, 919, 956, 983, 993, 1021, 1040, 1088, 1197, 1204, 1248, 1261, 1297, 1350, 1364, 1366, 1471, 1490, 1491, 1840, 2712, 3053, 3061, 3103, 3113, 3134, 3147, 3162
Zero-point energy: 3.455 eV
Entropy at 298.15 K (vibrations below 60 cm^-1 counted as 60): 414.1 J/(mol K)
Rotational constants (GHz): 2.477, 0.720, 0.610

## O=C(CCF)C[C@@H]1CO1, C6H9FO2

18
O=C(CCF)C[C@@H]1CO1
H 0.288 0.097 -1.666
H 0.295 1.831 -1.402
C 0.697 0.885 -1.030
C -1.314 0.532 0.536
O 0.933 0.577 1.320
H 2.624 1.685 -0.474
C 2.204 0.897 -1.095
H -2.782 -1.106 0.496
C -0.907 -1.942 1.241
H -1.829 1.018 -0.293
H 2.621 -0.058 -0.784
F 2.593 1.130 -2.408
O -0.914 -1.820 -0.191
H -1.606 1.018 1.466
C 0.187 0.666 0.368
H -1.392 -2.834 1.617
C -1.717 -0.923 0.582
H 0.019 -1.653 1.717

Frequencies (harmonic, cm-1): 44, 67, 95, 114, 161, 190, 325, 376, 409, 424, 537, 673, 781, 804, 858, 880, 917, 960, 1048, 1064, 1086, 1098, 1111, 1149, 1170, 1182, 1230, 1240, 1298, 1314, 1331, 1370, 1431, 1444, 1472, 1484, 1525, 1536, 1766, 3043, 3057, 3083, 3090, 3114, 3124, 3141, 3141, 3225
Zero-point energy: 3.966 eV
Entropy at 298.15 K (vibrations below 60 cm^-1 counted as 60): 405.7 J/(mol K)
Rotational constants (GHz): 3.142, 0.849, 0.798

## C[C@@H]1C(=O)N[C@@H]1c1ccncc1, C9H10N2O

22
C[C@@H]1C(=O)N[C@@H]1c1ccncc1
C 0.259 0.109 2.166
C -2.299 -0.813 -1.350
H -0.596 -3.550 -1.662
C 1.252 0.765 1.233
C -0.788 -2.507 -1.450
O 1.015 3.266 1.591
H 1.253 -2.065 -0.954
C 0.248 -1.673 -1.050
N -2.050 -2.099 -1.604
H 2.278 0.581 1.549
H 0.386 0.509 3.170
H 0.409 -0.970 2.203
H -0.766 0.298 1.852
H 2.015 0.286 -0.798
N 0.808 2.005 -0.390
C 1.078 0.571 -0.317
C -1.333 0.100 -0.940
H 0.757 2.631 -1.177
C 1.020 2.255 0.942
C -0.022 -0.334 -0.783
H -1.599 1.130 -0.751
H -3.325 -0.494 -1.481

Frequencies (harmonic, cm-1): 42, 49, 91, 200, 206, 221, 246, 330, 358, 385, 462, 492, 568, 623, 675, 696, 754, 763, 793, 834, 859, 892, 913, 984, 1007, 1008, 1020, 1062, 1076, 1088, 1106, 1149, 1195, 1196, 1231, 1243, 1273, 1287, 1340, 1355, 1381, 1400, 1419, 1447, 1502, 1502, 1531, 1612, 1649, 1857, 3046, 3055, 3091, 3125, 3132, 3170, 3174, 3187, 3202, 3616
Zero-point energy: 4.846 eV
Entropy at 298.15 K (vibrations below 60 cm^-1 counted as 60): 422.4 J/(mol K)
Rotational constants (GHz): 2.308, 0.567, 0.543